## Calculated deprotonation enthalpies (isolated molecules, 298.15 K, ±2 kJ/mol)

### C#CC1CN(C=O)CCO1

{"ion_formed": "[C-]#CC1CN(C=O)CCO1", "atom": "C", "deprotonation_enthalpy_kj_per_mol": 1536.1}

### CP(CNC(=O)C1CCCCCC1)c1[nH]ncc1F

{"ion_formed": "CP(CNC(=O)C1CCCCCC1)c1[n-]ncc1F", "atom": "N", "deprotonation_enthalpy_kj_per_mol": 1391.7}
{"ion_formed": "CP(C[N-]C(=O)C1CCCCCC1)c1[nH]ncc1F", "atom": "N", "deprotonation_enthalpy_kj_per_mol": 1407.6}
{"ion_formed": "CP(CNC(=O)[C-]1CCCCCC1)c1[nH]ncc1F", "atom": "C", "deprotonation_enthalpy_kj_per_mol": 1489.1}

### C#CCC=CNC(C)=O

{"ion_formed": "C#CCC=C[N-]C(C)=O", "atom": "N", "deprotonation_enthalpy_kj_per_mol": 1457.4}
{"ion_formed": "[C-]#CCC=CNC(C)=O", "atom": "C", "deprotonation_enthalpy_kj_per_mol": 1518.0}
{"ion_formed": "C#CCC=CNC([CH2-])=O", "atom": "C", "deprotonation_enthalpy_kj_per_mol": 1538.0}

### NC(=O)C1CCN(C(F)(F)F)C1

{"ion_formed": "[NH-]C(=O)C1CCN(C(F)(F)F)C1", "atom": "N", "deprotonation_enthalpy_kj_per_mol": 1470.9}
{"ion_formed": "NC(=O)[C-]1CCN(C(F)(F)F)C1", "atom": "C", "deprotonation_enthalpy_kj_per_mol": 1528.4}

### CSc1cc(NC(=O)C2CC(Cl)SCC2CO)ccc1C#N

{"ion_formed": "CSc1cc([N-]C(=O)C2CC(Cl)SCC2CO)ccc1C#N", "atom": "N", "deprotonation_enthalpy_kj_per_mol": 1349.8}
{"ion_formed": "CSc1cc(NC(=O)[C-]2CC(Cl)SCC2CO)ccc1C#N", "atom": "C", "deprotonation_enthalpy_kj_per_mol": 1437.5}

### CC(=O)C(O)C(O)C=O

{"ion_formed": "CC(=O)C([O-])C(O)C=O", "atom": "O", "deprotonation_enthalpy_kj_per_mol": 1446.1}
{"ion_formed": "CC(=O)C(O)[C-](O)C=O", "atom": "C", "deprotonation_enthalpy_kj_per_mol": 1457.1}
{"ion_formed": "CC(=O)C(O)C([O-])C=O", "atom": "O", "deprotonation_enthalpy_kj_per_mol": 1461.7}
{"ion_formed": "[CH2-]C(=O)C(O)C(O)C=O", "atom": "C", "deprotonation_enthalpy_kj_per_mol": 1462.2}
{"ion_formed": "CC(=O)[C-](O)C(O)C=O", "atom": "C", "deprotonation_enthalpy_kj_per_mol": 1464.4}

### COc1ncc(C(=O)O)cn1

{"ion_formed": "COc1ncc(C(=O)[O-])cn1", "atom": "O", "deprotonation_enthalpy_kj_per_mol": 1392.1}

### COCc1cccc(C=CNC(C)=O)c1

{"ion_formed": "COCc1cccc(C=C[N-]C(C)=O)c1", "atom": "N", "deprotonation_enthalpy_kj_per_mol": 1438.9}
{"ion_formed": "[CH2-]C(=O)NC=Cc1cccc(COC)c1", "atom": "C", "deprotonation_enthalpy_kj_per_mol": 1510.7}

### COCCC(=O)C(O)c1ccco1

{"ion_formed": "COCCC(=O)[C-](O)c1ccco1", "atom": "C", "deprotonation_enthalpy_kj_per_mol": 1445.5}
{"ion_formed": "COC[CH-]C(=O)C(O)c1ccco1", "atom": "C", "deprotonation_enthalpy_kj_per_mol": 1462.3}
{"ion_formed": "COCCC(=O)C([O-])c1ccco1", "atom": "O", "deprotonation_enthalpy_kj_per_mol": 1508.8}

### CCSCC(C)=O

{"ion_formed": "CCS[CH-]C(C)=O", "atom": "C", "deprotonation_enthalpy_kj_per_mol": 1490.2}
{"ion_formed": "[CH2-]C(=O)CSCC", "atom": "C", "deprotonation_enthalpy_kj_per_mol": 1516.8}

### CC1CCCC1C=O

{"ion_formed": "CC1CCC[C-]1C=O", "atom": "C", "deprotonation_enthalpy_kj_per_mol": 1520.9}